Vibrations (calculated, isolated molecules, harmonic)

Cl/C=C/Cc1ccccc1, C9H9Cl

Harmonic vibrations (cm^-1): 31, 64, 126, 205, 207, 282, 336, 410, 444, 505, 621, 629, 712, 762, 768, 795, 860, 888, 937, 938, 975, 988, 1002, 1006, 1021, 1051, 1100, 1172, 1199, 1204, 1232, 1248, 1321, 1334, 1363, 1365, 1484, 1489, 1535, 1634, 1656, 1680, 3030, 3067, 3171, 3173, 3173, 3188, 3198, 3209, 3221
Zero-point energy: 95.8 kcal/mol
Entropy at 298.15 K (vibrations below 60 cm^-1 counted as 60): 401.4 J/(mol K)
Rotational constants (GHz): 2.260, 0.554, 0.528

Cl/C=C\Cc1ccccc1, C9H9Cl

Harmonic vibrations (cm^-1): 21, 33, 115, 178, 258, 345, 410, 418, 485, 554, 598, 628, 709, 724, 749, 781, 840, 860, 928, 932, 950, 988, 1006, 1018, 1044, 1050, 1101, 1171, 1187, 1200, 1227, 1261, 1316, 1336, 1363, 1372, 1486, 1490, 1533, 1633, 1653, 1678, 3053, 3107, 3164, 3170, 3172, 3186, 3195, 3207, 3229
Zero-point energy: 95.9 kcal/mol
Entropy at 298.15 K (vibrations below 60 cm^-1 counted as 60): 398.2 J/(mol K)
Rotational constants (GHz): 2.839, 0.566, 0.503

Cl/C=C/c1cccs1, C6H5ClS

Harmonic vibrations (cm^-1): 66, 113, 122, 284, 306, 378, 500, 580, 621, 698, 708, 763, 796, 845, 863, 880, 915, 949, 1064, 1100, 1218, 1238, 1285, 1318, 1386, 1473, 1558, 1660, 3179, 3207, 3211, 3229, 3257
Zero-point energy: 56.9 kcal/mol
Entropy at 298.15 K (vibrations below 60 cm^-1 counted as 60): 370.3 J/(mol K)
Rotational constants (GHz): 5.050, 0.645, 0.572